Computed conformers (gas phase, atoms numbered as in the SMILES, hydrogens last, from a machine-learned potential, ±0.4 kJ/mol):

CC(=O)N[C@@H]1CCC[C@@](O)(/C=C\c2nccc3cnccc23)N1:

conformer: shape | ΔE (kJ/mol)
- 1: C1-C2-N4-C5 -173°; C2-N4-C5-C6 -170°; C8-C9-O10-H35 176°; C8-C9-C11-C12 170°; C11-C12-C13-N14 34°; N4 on C5 equatorial; O10 on C9 equatorial; C11 on C9 axial; hydrogen bond O10-H···N14 1.98 Å; hydrogen bond N23-H···N14 2.29 Å | 0.0
- 2: C1-C2-N4-C5 -170°; C2-N4-C5-C6 -82°; C8-C9-O10-H35 173°; C8-C9-C11-C12 166°; C11-C12-C13-N14 64°; N4 on C5 equatorial; O10 on C9 equatorial; C11 on C9 axial; hydrogen bond O10-H···N14 2.06 Å | 4.8
- 3: C1-C2-N4-C5 -171°; C2-N4-C5-C6 -80°; C8-C9-O10-H35 173°; C8-C9-C11-C12 166°; C11-C12-C13-N14 64°; N4 on C5 equatorial; O10 on C9 equatorial; C11 on C9 axial; hydrogen bond O10-H···N14 2.07 Å | 5.3
- 4: C1-C2-N4-C5 -178°; C2-N4-C5-C6 -76°; C8-C9-O10-H35 67°; C8-C9-C11-C12 -58°; C11-C12-C13-N14 -32°; hydrogen bond N4-H···O10 2.07 Å; hydrogen bond O10-H···N14 1.85 Å | 16.6
- 5: C1-C2-N4-C5 174°; C2-N4-C5-C6 -93°; C8-C9-O10-H35 -68°; C8-C9-C11-C12 -25°; C11-C12-C13-N14 112°; N4 on C5 equatorial; O10 on C9 equatorial; C11 on C9 axial | 29.5

CC(=O)N[C@@H]1CCC[C@@H](OC2(N)CCNCC2)CC1:

- 1: C1-C2-N4-C5 180°; C2-N4-C5-C6 -154°; C8-C9-O10-C11 -111°; C9-O10-C11-N12 -57°; O10-C11-N12-H32 170°; O10 on C11 equatorial; N12 on C11 axial | 0.0
- 2: C1-C2-N4-C5 178°; C2-N4-C5-C6 -74°; C8-C9-O10-C11 -116°; C9-O10-C11-N12 56°; O10-C11-N12-H32 73°; O10 on C11 equatorial; N12 on C11 axial | 5.9
- 3: C1-C2-N4-C5 11°; C2-N4-C5-C6 -144°; C8-C9-O10-C11 -118°; C9-O10-C11-N12 -60°; O10-C11-N12-H32 -53°; O10 on C11 equatorial; N12 on C11 axial | 10.8
- 4: C1-C2-N4-C5 -180°; C2-N4-C5-C6 -81°; C8-C9-O10-C11 -128°; C9-O10-C11-N12 -176°; O10-C11-N12-H32 -58°; O10 on C11 equatorial; N12 on C11 axial | 12.8
- 5: C1-C2-N4-C5 178°; C2-N4-C5-C6 63°; C8-C9-O10-C11 -160°; C9-O10-C11-N12 -84°; O10-C11-N12-H32 -58°; O10 on C11 equatorial; N12 on C11 axial | 16.8

CC(=O)N[C@@H]1CCC[C@H](OC2(N)CCNCC2)CC1:

- 1: C1-C2-N4-C5 179°; C2-N4-C5-C6 -77°; C8-C9-O10-C11 122°; C9-O10-C11-N12 179°; O10-C11-N12-H32 -58°; O10 on C11 equatorial; N12 on C11 axial | 0.0
- 2: C1-C2-N4-C5 178°; C2-N4-C5-C6 60°; C8-C9-O10-C11 131°; C9-O10-C11-N12 -64°; O10-C11-N12-H32 -52°; O10 on C11 equatorial; N12 on C11 axial | 7.1
- 3: C1-C2-N4-C5 180°; C2-N4-C5-C6 59°; C8-C9-O10-C11 117°; C9-O10-C11-N12 57°; O10-C11-N12-H32 70°; O10 on C11 equatorial; N12 on C11 axial | 11.5
- 4: C1-C2-N4-C5 179°; C2-N4-C5-C6 -78°; C8-C9-O10-C11 124°; C9-O10-C11-N12 -58°; O10-C11-N12-H32 168°; O10 on C11 equatorial; N12 on C11 axial | 15.8
- 5: C1-C2-N4-C5 177°; C2-N4-C5-C6 -100°; C8-C9-O10-C11 111°; C9-O10-C11-N12 -57°; O10-C11-N12-H32 -49° | 25.0

CC(=O)N[C@@H]1CCC[C@@H](Oc2cnc3ccncc3n2)C1:

- 1: C1-C2-N4-C5 -178°; C2-N4-C5-C6 -157°; C8-C9-O10-C11 -162°; C9-O10-C11-C12 -177°; N4 on C5 equatorial; O10 on C9 axial | 0.0
- 2: C1-C2-N4-C5 -178°; C2-N4-C5-C6 -160°; C8-C9-O10-C11 -81°; C9-O10-C11-C12 179°; N4 on C5 equatorial; O10 on C9 axial | 1.0
- 3: C1-C2-N4-C5 177°; C2-N4-C5-C6 -80°; C8-C9-O10-C11 -160°; C9-O10-C11-C12 -179°; N4 on C5 equatorial; O10 on C9 axial | 1.9
- 4: C1-C2-N4-C5 179°; C2-N4-C5-C6 64°; C8-C9-O10-C11 -80°; C9-O10-C11-C12 179°; N4 on C5 equatorial; O10 on C9 axial | 4.2
- 5: C1-C2-N4-C5 179°; C2-N4-C5-C6 64°; C8-C9-O10-C11 -159°; C9-O10-C11-C12 -180°; N4 on C5 equatorial; O10 on C9 axial | 4.5

CC(=O)N[C@@H]1CCC[C@@H](S[C@@]23CCS[C@H]2CCS3)C1:

- 1: C1-C2-N4-C5 -175°; C2-N4-C5-C6 -73°; C8-C9-S10-C11 -125°; C9-S10-C11-C12 81°; N4 on C5 axial; S10 on C9 equatorial | 0.0
- 2: C1-C2-N4-C5 -174°; C2-N4-C5-C6 -168°; C8-C9-S10-C11 -130°; C9-S10-C11-C12 88°; N4 on C5 axial; S10 on C9 equatorial | 1.2
- 3: C1-C2-N4-C5 180°; C2-N4-C5-C6 -108°; C8-C9-S10-C11 -132°; C9-S10-C11-C12 81°; N4 on C5 equatorial; S10 on C9 axial | 4.3
- 4: C1-C2-N4-C5 -179°; C2-N4-C5-C6 -110°; C8-C9-S10-C11 -178°; C9-S10-C11-C12 63°; N4 on C5 equatorial; S10 on C9 axial | 6.5
- 5: C1-C2-N4-C5 23°; C2-N4-C5-C6 -167°; C8-C9-S10-C11 -128°; C9-S10-C11-C12 -38°; N4 on C5 axial; S10 on C9 equatorial | 24.1

CC(=O)N[C@@H]1CCC[C@@H](S[C@]23CCS[C@H]2CCS3)C1:

- 1: C1-C2-N4-C5 -175°; C2-N4-C5-C6 -177°; C8-C9-S10-C11 -151°; C9-S10-C11-C12 -75°; N4 on C5 axial; S10 on C9 equatorial | 0.0
- 2: C1-C2-N4-C5 -176°; C2-N4-C5-C6 -175°; C8-C9-S10-C11 -130°; C9-S10-C11-C12 65°; N4 on C5 axial; S10 on C9 equatorial | 0.3
- 3: C1-C2-N4-C5 -175°; C2-N4-C5-C6 -75°; C8-C9-S10-C11 -97°; C9-S10-C11-C12 -175°; N4 on C5 axial; S10 on C9 equatorial | 3.2
- 4: C1-C2-N4-C5 180°; C2-N4-C5-C6 -171°; C8-C9-S10-C11 180°; C9-S10-C11-C12 40°; N4 on C5 axial; S10 on C9 equatorial | 6.0
- 5: C1-C2-N4-C5 -176°; C2-N4-C5-C6 -157°; C8-C9-S10-C11 -96°; C9-S10-C11-C12 -174°; N4 on C5 equatorial; S10 on C9 axial | 8.1